A distorted molecule: calculated positions (Å) and forces (eV/Å, ±0.009); atoms in the order of the SMILES, hydrogens last

## COCOP(=O)(O)O

Energy above the relaxed shape: 0.597 eV

15
positions, forces
C -0.397 -1.086 -1.996 4.113 9.143 1.506
O 0.371 -1.124 -0.742 -0.561 -1.042 -0.211
C 1.059 0.033 -0.374 -0.320 -0.063 -0.473
O 0.173 1.064 0.038 -0.008 0.034 0.004
P -0.610 0.927 1.421 -0.030 -0.003 -0.012
O -1.474 2.056 1.689 0.005 -0.006 -0.004
O -1.295 -0.481 1.345 -0.006 0.009 0.017
O 0.538 0.702 2.497 0.012 -0.024 -0.010
H 0.350 -0.716 -2.773 -1.034 -0.943 0.545
H -0.806 -1.931 -2.180 -2.569 -5.626 -0.992
H -1.106 -0.200 -1.884 0.376 -1.492 -0.299
H 1.613 0.443 -1.216 0.024 0.038 -0.033
H 1.722 -0.243 0.443 -0.037 -0.050 -0.032
H -0.864 -1.059 0.694 0.033 0.006 -0.019
H 0.671 1.500 3.015 -0.001 0.021 0.014